# Calculated proton affinities (isolated molecules, 298.15 K, ±0.5 kcal/mol)

## CCCC(N)CCN

{"ion_formed": "CCCC([NH3+])CCN", "atom": "N", "proton_affinity_kcal_per_mol": 237.9}
{"ion_formed": "CCCC(N)CC[NH3+]", "atom": "N", "proton_affinity_kcal_per_mol": 236.9}

## CC(=O)CC(=O)CS

{"ion_formed": "CC(=[OH+])CC(=O)CS", "atom": "O", "proton_affinity_kcal_per_mol": 206.6}
{"ion_formed": "CC(=O)CC(=[OH+])CS", "atom": "O", "proton_affinity_kcal_per_mol": 206.5}
{"ion_formed": "CC(=O)CC(=O)C[SH2+]", "atom": "S", "proton_affinity_kcal_per_mol": 193.6}